Computed positions (Å), relaxed molecules. Atoms in the order of the SMILES, hydrogens last

atom x y z
O1 -1.817 1.996 -2.384
C2 -1.976 1.995 -1.187
O3 -2.351 3.094 -0.515
C4 -1.815 0.813 -0.273
C5 -1.433 -0.470 -0.999
C6 0.066 -0.601 -1.287
O7 0.567 0.512 -2.001
C8 0.859 -0.755 -0.010
C9 0.790 -1.954 0.699
C10 1.471 -2.119 1.897
C11 2.235 -1.066 2.386
Cl12 3.090 -1.259 3.882
C13 2.329 0.131 1.693
C14 1.638 0.280 0.495
H15 -2.432 3.802 -1.167
H16 -2.764 0.698 0.252
H17 -1.080 1.077 0.490
H18 -1.736 -1.326 -0.397
H19 -1.981 -0.529 -1.942
H20 0.206 -1.512 -1.878
H21 -0.148 0.882 -2.529
H22 0.203 -2.776 0.310
H23 1.421 -3.048 2.445
H24 2.938 0.933 2.086
H25 1.715 1.201 -0.066

Bonds of each atom but hydrogen, with their lengths:
O1: C2 1.208
C2: O1 1.208, O3 1.342, C4 1.503
O3: C2 1.342, H15 0.966
C4: C2 1.503, C5 1.523, H16 1.091, H17 1.092
C5: C4 1.523, C6 1.532, H18 1.089, H19 1.092
C6: C5 1.532, O7 1.414, C8 1.511, H20 1.095
O7: C6 1.414, H21 0.963
C8: C6 1.511, C9 1.395, C14 1.390
C9: C8 1.395, C10 1.388, H22 1.082
C10: C9 1.388, C11 1.390, H23 1.080
C11: C10 1.390, Cl12 1.734, C13 1.386
Cl12: C11 1.734
C13: C11 1.386, C14 1.391, H24 1.081
C14: C8 1.390, C13 1.391, H25 1.081

Double bond: O1=C2
Aromatic bonds: C8:C9, C8:C14, C9:C10, C10:C11, C11:C13, C13:C14

C6 [C@@H]: H20, O7, C8 clockwise seen from C5

SMILES: O=C(O)CC[C@@H](O)c1ccc(Cl)cc1


atom x y z
N1 0.202 3.076 -0.029
C2 0.294 1.929 0.084
C3 0.381 0.463 0.216
O4 1.738 0.064 0.373
C5 -0.344 0.030 1.491
O6 -0.329 -1.378 1.576
B7 -0.314 -0.241 -1.042
O8 0.525 -0.945 -1.847
O9 -1.643 -0.059 -1.203
H10 2.046 -0.275 -0.473
H11 0.147 0.492 2.351
H12 -1.384 0.345 1.457
H13 0.597 -1.638 1.613
H14 0.133 -1.375 -2.609
H15 -2.048 -0.486 -1.959

Bonds of each atom but hydrogen, with their lengths:
N1: C2 1.156
C2: N1 1.156, C3 1.474
C3: C2 1.474, O4 1.423, C5 1.529, B7 1.600
O4: C3 1.423, H10 0.962
C5: C3 1.529, O6 1.411, H11 1.093, H12 1.087
O6: C5 1.411, H13 0.963
B7: C3 1.600, O8 1.359, O9 1.351
O8: B7 1.359, H14 0.959
O9: B7 1.351, H15 0.958

Triple bond: N1#C2

SMILES: N#C[C@@](O)(CO)B(O)O


atom x y z
C1 -1.313 0.464 1.874
O2 -0.962 0.127 0.532
C3 0.318 0.512 0.162
O4 0.521 1.881 0.204
C5 1.454 -0.084 0.975
Br6 1.252 -1.981 1.281
S7 0.424 0.056 -1.631
C8 -0.611 -1.349 -1.856
O9 -0.183 1.179 -2.299
O10 1.780 -0.304 -1.926
H11 -0.768 -0.160 2.582
H12 -2.375 0.263 1.963
H13 -1.119 1.517 2.068
H14 0.087 2.258 -0.578
H15 2.390 0.058 0.448
H16 1.490 0.395 1.948
H17 -1.626 -1.087 -1.580
H18 -0.534 -1.579 -2.917
H19 -0.227 -2.165 -1.252

Bonds of each atom but hydrogen, with their lengths:
C1: O2 1.427, H11 1.090, H12 1.085, H13 1.088
O2: C1 1.427, C3 1.387
C3: O2 1.387, O4 1.385, C5 1.519, S7 1.853
O4: C3 1.385, H14 0.971
C5: C3 1.519, Br6 1.932, H15 1.084, H16 1.085
Br6: C5 1.932
S7: C3 1.853, C8 1.760, O9 1.441, O10 1.434
C8: S7 1.760, H17 1.084, H18 1.088, H19 1.085
O9: S7 1.441
O10: S7 1.434

Double bonds: S7=O9, S7=O10

SMILES: CO[C@@](O)(CBr)S(C)(=O)=O


atom x y z
C1 -0.771 -2.566 -1.356
C2 0.457 -1.668 -1.271
C3 0.462 -0.632 -2.387
C4 0.598 -0.988 0.096
C5 0.706 -2.017 1.209
O6 1.448 -2.964 1.256
N7 -0.213 -1.681 2.187
C8 -0.978 -0.564 1.902
O9 -1.821 -0.099 2.622
C10 -0.558 -0.061 0.520
C11 -0.208 1.402 0.554
C12 0.774 1.887 1.414
C13 1.078 3.240 1.398
N14 0.485 4.127 0.592
C15 -0.457 3.655 -0.225
C16 -0.837 2.318 -0.279
H17 -1.698 -1.992 -1.293
H18 -0.776 -3.317 -0.566
H19 -0.782 -3.091 -2.310
H20 1.341 -2.301 -1.375
H21 -0.408 0.025 -2.319
H22 0.429 -1.120 -3.361
H23 1.355 -0.007 -2.349
H24 1.536 -0.427 0.101
H25 -0.322 -2.209 3.038
H26 -1.424 -0.199 -0.128
H27 1.293 1.229 2.100
H28 1.835 3.635 2.063
H29 -0.934 4.381 -0.870
H30 -1.614 2.003 -0.963

Bonds of each atom but hydrogen, with their lengths:
C1: C2 1.524, H17 1.092, H18 1.090, H19 1.089
C2: C1 1.524, C3 1.523, C4 1.533, H20 1.092
C3: C2 1.523, H21 1.092, H22 1.090, H23 1.091
C4: C2 1.533, C5 1.520, C10 1.541, H24 1.093
C5: C4 1.520, O6 1.204, N7 1.383
O6: C5 1.204
N7: C5 1.383, C8 1.384, H25 1.007
C8: N7 1.384, O9 1.202, C10 1.529
O9: C8 1.202
C10: C4 1.541, C8 1.529, C11 1.505, H26 1.090
C11: C10 1.505, C12 1.393, C16 1.389
C12: C11 1.393, C13 1.387, H27 1.083
C13: C12 1.387, N14 1.337, H28 1.082
N14: C13 1.337, C15 1.333
C15: N14 1.333, C16 1.391, H29 1.082
C16: C11 1.389, C15 1.391, H30 1.082

Double bonds: C5=O6, C8=O9
Aromatic bonds: C11:C12, C11:C16, C12:C13, C13:N14, N14:C15, C15:C16

SMILES: CC(C)[C@@H]1C(=O)NC(=O)[C@H]1c1ccncc1


atom x y z
C1 -1.532 0.893 0.400
C2 -1.087 -0.005 -0.490
C3 -1.375 0.096 -1.902
C4 -1.010 -0.679 -2.960
C5 -1.595 -0.080 -4.122
C6 -2.267 1.009 -3.683
O7 -2.146 1.136 -2.332
O8 -1.336 0.887 1.742
C9 -0.661 -0.232 2.281
C10 0.824 -0.227 2.023
C11 1.554 -1.407 2.098
C12 2.927 -1.364 1.892
N13 3.602 -0.245 1.615
C14 2.888 0.881 1.543
C15 1.513 0.944 1.738
H16 -2.122 1.746 0.101
H17 -0.469 -0.842 -0.200
H18 -0.400 -1.563 -2.913
H19 -1.522 -0.415 -5.141
H20 -2.853 1.763 -4.172
H21 -0.841 -0.178 3.354
H22 -1.108 -1.157 1.905
H23 1.069 -2.351 2.309
H24 3.514 -2.272 1.945
H25 3.445 1.780 1.315
H26 0.990 1.886 1.657

Bonds of each atom but hydrogen, with their lengths:
C1: C2 1.340, O8 1.356, H16 1.079
C2: C1 1.340, C3 1.445, H17 1.080
C3: C2 1.445, C4 1.361, O7 1.364
C4: C3 1.361, C5 1.432, H18 1.075
C5: C4 1.432, C6 1.353, H19 1.075
C6: C5 1.353, O7 1.362, H20 1.073
O7: C3 1.364, C6 1.362
O8: C1 1.356, C9 1.414
C9: O8 1.414, C10 1.507, H21 1.089, H22 1.094
C10: C9 1.507, C11 1.390, C15 1.388
C11: C10 1.390, C12 1.389, H23 1.082
C12: C11 1.389, N13 1.336, H24 1.083
N13: C12 1.336, C14 1.335
C14: N13 1.335, C15 1.390, H25 1.082
C15: C10 1.388, C14 1.390, H26 1.080

Double bond: C1=C2
Aromatic bonds: C3:C4, C3:O7, C4:C5, C5:C6, C6:O7, C10:C11, C10:C15, C11:C12, C12:N13, N13:C14, C14:C15

C1=C2 E: O8 and C3 on opposite sides

SMILES: C(=C\c1ccco1)/OCc1ccncc1


atom x y z
O1 -0.669 -2.012 -1.615
C2 -0.470 -2.151 -0.438
O3 -0.280 -3.358 0.133
C4 -0.427 -1.049 0.587
C5 -0.334 0.306 -0.032
C6 0.595 1.201 0.302
C7 0.679 2.545 -0.315
Br8 0.342 3.933 1.026
H9 -0.351 -4.009 -0.575
H10 0.397 -1.235 1.274
H11 -1.346 -1.143 1.174
H12 -1.069 0.547 -0.790
H13 1.334 0.964 1.059
H14 -0.065 2.690 -1.091
H15 1.669 2.771 -0.697

Bonds of each atom but hydrogen, with their lengths:
O1: C2 1.202
C2: O1 1.202, O3 1.349, C4 1.506
O3: C2 1.349, H9 0.964
C4: C2 1.506, C5 1.493, H10 1.089, H11 1.095
C5: C4 1.493, C6 1.333, H12 1.083
C6: C5 1.333, C7 1.481, H13 1.084
C7: C6 1.481, Br8 1.959, H14 1.085, H15 1.085
Br8: C7 1.959

Double bonds: O1=C2, C5=C6

C5=C6 E: C4 and C7 on opposite sides

SMILES: O=C(O)C/C=C/CBr


atom x y z
C1 -2.290 -0.305 -1.957
C2 -1.538 -1.421 -1.245
N3 -0.347 -0.959 -0.555
C4 0.783 -0.587 -1.381
C5 -0.452 -0.585 0.741
C6 0.364 0.150 1.537
S7 1.845 0.960 1.047
C8 1.852 2.127 2.412
O9 3.015 0.068 1.272
H10 -2.611 0.453 -1.244
H11 -1.660 0.174 -2.705
H12 -3.170 -0.701 -2.462
H13 -1.235 -2.186 -1.962
H14 -2.185 -1.902 -0.512
H15 1.711 -0.759 -0.838
H16 0.751 0.457 -1.697
H17 0.780 -1.221 -2.267
H18 -1.339 -0.990 1.216
H19 0.126 0.179 2.593
H20 2.752 2.725 2.308
H21 0.966 2.757 2.360
H22 1.883 1.565 3.343

Bonds of each atom but hydrogen, with their lengths:
C1: C2 1.522, H10 1.089, H11 1.089, H12 1.089
C2: C1 1.522, N3 1.452, H13 1.091, H14 1.090
N3: C2 1.452, C4 1.448, C5 1.353
C4: N3 1.448, H15 1.089, H16 1.091, H17 1.089
C5: N3 1.353, C6 1.356, H18 1.085
C6: C5 1.356, S7 1.758, H19 1.083
S7: C6 1.758, C8 1.796, O9 1.488
C8: S7 1.796, H20 1.086, H21 1.088, H22 1.088
O9: S7 1.488

Double bonds: C5=C6, S7=O9

C5=C6 Z: N3 and S7 on the same side

SMILES: CCN(C)/C=C\[S@@](C)=O


atom x y z
C1 -2.908 2.916 -2.576
O2 -2.494 3.132 -1.243
C3 -2.007 2.056 -0.570
C4 -1.875 0.782 -1.111
C5 -1.362 -0.249 -0.323
C6 -0.981 -0.039 0.996
C7 -0.366 -1.135 1.819
C8 1.164 -1.025 1.848
C9 1.793 -2.061 2.753
O10 1.179 -2.918 3.338
C11 1.762 -1.136 0.467
C12 1.847 -2.367 -0.178
C13 2.353 -2.419 -1.471
N14 2.766 -1.347 -2.151
C15 2.681 -0.171 -1.525
C16 2.196 -0.015 -0.232
C17 -1.126 1.250 1.521
C18 -1.630 2.286 0.755
H19 -3.279 3.871 -2.933
H20 -3.706 2.175 -2.627
H21 -2.073 2.592 -3.201
H22 -2.160 0.575 -2.131
H23 -1.255 -1.235 -0.756
H24 -0.640 -2.113 1.421
H25 -0.735 -1.101 2.845
H26 1.446 -0.047 2.255
H27 2.892 -1.993 2.845
H28 1.523 -3.277 0.311
H29 2.428 -3.367 -1.987
H30 3.017 0.691 -2.086
H31 2.139 0.968 0.213
H32 -0.846 1.442 2.550
H33 -1.748 3.280 1.163

Bonds of each atom but hydrogen, with their lengths:
C1: O2 1.412, H19 1.085, H20 1.090, H21 1.092
O2: C1 1.412, C3 1.359
C3: O2 1.359, C4 1.390, C18 1.397
C4: C3 1.390, C5 1.395, H22 1.079
C5: C4 1.395, C6 1.389, H23 1.082
C6: C5 1.389, C7 1.502, C17 1.399
C7: C6 1.502, C8 1.534, H24 1.091, H25 1.091
C8: C7 1.534, C9 1.513, C11 1.509, H26 1.096
C9: C8 1.513, O10 1.206, H27 1.105
O10: C9 1.206
C11: C8 1.509, C12 1.392, C16 1.391
C12: C11 1.392, C13 1.389, H28 1.083
C13: C12 1.389, N14 1.335, H29 1.082
N14: C13 1.335, C15 1.335
C15: N14 1.335, C16 1.390, H30 1.082
C16: C11 1.391, C15 1.390, H31 1.081
C17: C6 1.399, C18 1.383, H32 1.084
C18: C3 1.397, C17 1.383, H33 1.081

Double bond: C9=O10
Aromatic bonds: C3:C4, C3:C18, C4:C5, C5:C6, C6:C17, C11:C12, C11:C16, C12:C13, C13:N14, N14:C15, C15:C16, C17:C18

C8 [C@@H]: H26, C9, C11 clockwise seen from C7

SMILES: COc1ccc(C[C@@H](C=O)c2ccncc2)cc1